**Computed bonds broken and formed (gas phase, 298.15 K, bond dissociation enthalpies in kJ/mol, from a machine-learned potential, ±2 kJ/mol)**

CC(=O)c1ccc(Br)cn1 + hydrogen sulfide (S) -> CC(=O)S + 3-bromopyridine (Brc1cccnc1); broken C-C in CC(=O)c1ccc(Br)cn1 395.9, S-H in hydrogen sulfide (S) 380.5; formed C-S in CC(=O)S 310.1, C-H in 3-bromopyridine (Brc1cccnc1) 452.5; ΔH 776.4 - 762.6 = 13.8 kJ/mol

CC(=O)c1ccc(C(=O)O)cn1 + ammonia (N) -> CC(=O)c1ccc(N)cn1 + formic acid (O=CO); broken C-C in CC(=O)c1ccc(C(=O)O)cn1 444.6, N-H in ammonia (N) 448.6; formed C-N in CC(=O)c1ccc(N)cn1 443.2, C-H in formic acid (O=CO) 411.6; ΔH 893.2 - 854.8 = 38.4 kJ/mol

CC(=O)c1ccc(C(C)(C)C)cn1 + hydrogen ([H][H]) -> 2-acetylpyridine (CC(=O)c1ccccn1) + isobutane (CC(C)C); broken C-C in CC(=O)c1ccc(C(C)(C)C)cn1 417.4, H-H in hydrogen ([H][H]) 435.4; formed C-H in 2-acetylpyridine (CC(=O)c1ccccn1) 475.1, C-H in isobutane (CC(C)C) 404.9; ΔH 852.8 - 880.0 = -27.2 kJ/mol